Bond strengths, calculated (gas phase, 298.15 K, some bonds left out, machine-learned potential, ±1.9 kJ/mol):

C=CCCCCC(=O)O

bond: radicals formed, bond dissociation enthalpy (kJ/mol)
C-C: [CH]=C + [CH2]CCCC(=O)O, 419.6
C-C: [CH2]C=C + [CH2]CCC(=O)O, 312.9
C-C: [CH2]CC=C + [CH2]CC(=O)O, 374.9
C-C: [CH2]CCC=C + [CH2]C(=O)O, 360.9
C-C: [CH2]CCCC=C + O=[C]O, 390.4
C-O: C=CCCCC[C]=O + [OH], 458.3
C-H: [CH]=CCCCCC(=O)O + [H], 465.9
C-H: C=[C]CCCCC(=O)O + [H], 451.0
C-H: C=C[CH]CCCC(=O)O + [H], 358.2
C-H: C=CC[CH]CCC(=O)O + [H], 417.0
C-H: C=CCC[CH]CC(=O)O + [H], 417.2
C-H: C=CCCC[CH]C(=O)O + [H], 393.5
O-H: C=CCCCCC([O])=O + [H], 458.7

NNc1nn[nH]c1S

N-N: [NH2] + [NH]c1nn[nH]c1S, 213.4
C-N: [NH]N + Sc1[c]nn[nH]1, 386.1
C-S: NNc1[c][nH]nn1 + [SH], 370.2
N-H: [NH]Nc1nn[nH]c1S + [H], 338.5
N-H: N[N]c1nn[nH]c1S + [H], 311.3
S-H: NNc1nn[nH]c1[S] + [H], 287.7

O=Cc1ccnc(S)c1

C-C: [CH]=O + Sc1c[c]ccn1, 403.9
C-S: O=Cc1c[c]ncc1 + [SH], 356.2
C-H: O=[C]c1ccnc(S)c1 + [H], 382.9
C-H: O=Cc1[c]cnc(S)c1 + [H], 480.9
C-H: O=Cc1c[c]nc(S)c1 + [H], 453.2
S-H: O=Cc1ccnc([S])c1 + [H], 362.8
C-H: O=Cc1[c]c(S)ncc1 + [H], 477.5

ON=Cc1nn[nH]n1

N-O: [OH] + [N]=Cc1nn[nH]n1, 266.1
C-C: [CH]=NO + [c]1nn[nH]n1, 497.1
O-H: [O]N=Cc1nn[nH]n1 + [H], 348.1
N-H: ON=CC1=N[N]N=N1 + [H], 439.3

CC(CN(C)C)N(C)C

C-C: [CH3] + CN(C)[CH]CN(C)C, 329.0
C-C: C[CH]N(C)C + [CH2]N(C)C, 297.9
C-N: [CH2]C(C)N(C)C + C[N]C, 327.2
C-N: C[N]CC(C)N(C)C + [CH3], 322.8
C-N: C[CH]CN(C)C + C[N]C, 317.9
C-H: [CH2]C(CN(C)C)N(C)C + [H], 424.5
C-H: C[C](CN(C)C)N(C)C + [H], 375.2
C-H: CC([CH]N(C)C)N(C)C + [H], 381.9
C-H: [CH2]N(C)CC(C)N(C)C + [H], 386.0
C-H: [CH2]N(C)C(C)CN(C)C + [H], 383.8

Oc1nnco1

C-O: [OH] + [c]1nnco1, 514.1
O-H: [O]c1nnco1 + [H], 352.8
C-H: Oc1nn[c]o1 + [H], 507.1

Oc1nc(Br)n[nH]1

C-O: [OH] + Brc1n[c][nH]n1, 507.6
C-Br: Oc1n[c]n[nH]1 + [Br], 354.7
O-H: [O]c1nc(Br)n[nH]1 + [H], 358.1
N-H: OC1=NC(Br)=N[N]1 + [H], 409.3

O=Cc1ccns1

C-C: [CH]=O + [c]1ccns1, 422.2
C-H: O=[C]c1ccns1 + [H], 379.1
C-H: O=Cc1[c]cns1 + [H], 488.9
C-H: O=Cc1c[c]ns1 + [H], 466.7